Calculated tautomers (gas phase, 298.15 K, from a machine-learned potential, ±0.5 kcal/mol):

| tautomer A | tautomer B | ΔH (A to B) (kcal/mol) | ΔG (A to B) (kcal/mol) | B at equilibrium (%) |
| --- | --- | --- | --- | --- |
| C=CCCC(C=C)NC(C)=O | C=CCCC(C=C)NC(=C)O | 25.6 | 26.9 | <1 |
| C=CCCC(C=C)NC(C)=O | C=CCCC(C=C)N=C(C)O | 12.8 | 12.9 | <1 |
| C=CCCC(C=C)OC(C)=O | C=CCCC(C=C)OC(=C)O | 26.6 | 26.8 | <1 |
| C=CCCC(C=C)[N+](=O)[O-] | C=CCCC(C=C)=[N+]([O-])O | 6.9 | 6.9 | <1 |
| C=CC(C=O)N=C=O | C=CC(=CO)N=C=O | -2.1 | -1.7 | 95 |
| C=CC(CC(=O)O)N=C=O | C=CC(C=C(O)O)N=C=O | 23.7 | 23.6 | <1 |
| C=CC(CC(C)=O)N=C=O | C=CC(C=C(C)O)N=C=O | 10.0 | 10.5 | <1 |
| C=CC(CC(C)=O)N=C=O | C=CC(CC(=C)O)N=C=O | 10.3 | 11.1 | <1 |
| C=CC(N=C=O)C(=O)O | C=CC(N=C=O)=C(O)O | 14.7 | 14.6 | <1 |
| C=CC(N=C=O)C(N)=O | C=CC(N=C=O)=C(N)O | 13.7 | 14.0 | <1 |
| C=CC(N=C=O)C(N)=O | C=CC(N=C=O)C(=N)O | 12.6 | 12.9 | <1 |